## Enthalpies of isomers of C7H9NO4 (calculated, gas phase, 298.15 K, from a machine-learned potential, ±0.01 eV)

isomer,relative enthalpy (eV)
CO[C@@H]1C(=O)NC(=O)[C@H]1C(C)=O,0.000
CO[C@@H]1C(=O)NC(=O)[C@@H]1C(C)=O,0.118